Enthalpies of isomers (calculated, gas phase, 298.15 K)

**C10H18O (±0.2 kcal/mol)**

| isomer | ΔH relative to the lowest isomer listed (kcal/mol) |
| --- | --- |
| CC(C)[C@@H]1CCC[C@@H](C=O)C1 | 0.4 |
| CC(C)[C@@H]1CCC[C@H](C=O)C1 | 0.0 |

**C15H20ClN2OP (±0.3 kcal/mol)**

| isomer | ΔH relative to the lowest isomer listed (kcal/mol) |
| --- | --- |
| CP(C)C[C@@H]1CC[C@@](C)(C#Cc2ccncn2)O[C@H]1Cl | 2.8 |
| CP(C)C[C@@H]1CC[C@@](C)(C#Cc2ccncn2)O[C@@H]1Cl | 0.4 |
| CP(C)C[C@@H]1CC[C@](C)(C#Cc2ccncn2)O[C@H]1Cl | 0.0 |

**C13H19NO3S (±0.3 kcal/mol)**

| isomer | ΔH relative to the lowest isomer listed (kcal/mol) |
| --- | --- |
| COC(=O)[C@@H]1C[C@@H]2SC[C@]23CCN[C@H]3[C@@H]1C(C)=O | 40.6 |
| COC(=O)[C@@H]1C[C@@H]2SC[C@]23CCN[C@@H]3[C@@H]1C(C)=O | 11.3 |
| COC(=O)[C@@H]1C[C@@H]2SC[C@@]23CCN[C@H]3[C@H]1C(C)=O | 0.4 |
| COC(=O)[C@@H]1C[C@@H]2SC[C@@]23CCN[C@H]3[C@@H]1C(C)=O | 0.0 |

**C6H7F2NO3 (±0.5 kcal/mol)**

| isomer | ΔH relative to the lowest isomer listed (kcal/mol) |
| --- | --- |
| NC(=O)[C@@H](O)/C=C\C(=O)C(F)F | 30.4 |
| NC(=O)/C=C/C(=O)OCC(F)F | 19.7 |
| CC(=O)O[C@@H]1NC(=O)[C@H]1C(F)F | 19.6 |
| O=C(O)C/C=N/C(=O)CC(F)F | 19.4 |
| NC(=O)[C@@H]1C(=O)OC[C@H]1C(F)F | 0.0 |